Calculated bonds broken and formed (gas phase, 298.15 K, bond dissociation enthalpies in kJ/mol, ±2 kJ/mol):

NCC(=O)SCB(O)O + F -> OB(O)CF + NCC(=O)S
Broken: C-S in NCC(=O)SCB(O)O 311.0, F-H in F 570.3
Formed: C-F in OB(O)CF 445.4, S-H in NCC(=O)S 366.5
ΔH = 881.3 - 811.9 = 69.4 kJ/mol

NCSC(=O)CC(=O)O + ClCl -> O=C(O)CC(=O)SCCl + NCl
Broken: C-N in NCSC(=O)CC(=O)O 347.4, Cl-Cl in ClCl 242.0
Formed: C-Cl in O=C(O)CC(=O)SCCl 314.5, N-Cl in NCl 256.4
ΔH = 589.4 - 570.9 = 18.5 kJ/mol